**Computed reaction thermochemistry (isolated molecules, 298.15 K, from a machine-learned potential, ±0.6 kcal/mol)**

{"reaction": "C#CCC=NCCC=C + Br (hydrogen bromide) -> C#CCC=NCCCCBr", "type": "addition of hydrogen bromide to the C=C bond", "delta_h_kcal_per_mol": -17.1, "gibbs_energy_of_reaction_kcal_per_mol": -5.9}
{"reaction": "C#CCC=NCCC=C + C (methane) -> C#CCC=NC + C=CCC (1-butene)", "type": "exchange of groups with methane", "delta_h_kcal_per_mol": 4.5, "gibbs_energy_of_reaction_kcal_per_mol": 2.3}
{"reaction": "C#CCC=NCCC=C + O (water) -> C#CCC=NCCCCO", "type": "addition of water to the C=C bond", "delta_h_kcal_per_mol": -10.8, "gibbs_energy_of_reaction_kcal_per_mol": 1.4}
{"reaction": "C#CCC=NCCC=C + O (water) -> C#CCC=NCCC(C)O", "type": "addition of water to the C=C bond", "delta_h_kcal_per_mol": -14.8, "gibbs_energy_of_reaction_kcal_per_mol": -2.7}
{"reaction": "CC(=O)NC1CCCC1 (acetamidocyclopentane) + O (water) -> CC(=O)O (acetic acid) + NC1CCCC1 (aminocyclopentane)", "type": "hydrolysis of the C(=O)-N bond", "delta_h_kcal_per_mol": 5.1, "gibbs_energy_of_reaction_kcal_per_mol": 4.5}
{"reaction": "CC(=O)NC1CCCC1 (acetamidocyclopentane) + C (methane) -> CC (ethane) + O=CNC1CCCC1", "type": "exchange of groups with methane", "delta_h_kcal_per_mol": 8.8, "gibbs_energy_of_reaction_kcal_per_mol": 8.7}
{"reaction": "CC(=O)NC1CCCC1 (acetamidocyclopentane) + ClCl (chlorine) -> O=C(CCl)NC1CCCC1 + Cl (hydrogen chloride)", "type": "chlorination of a saturated carbon", "delta_h_kcal_per_mol": -27.4, "gibbs_energy_of_reaction_kcal_per_mol": -26.2}
{"reaction": "CC(=O)NC1CCCC1 (acetamidocyclopentane) + ClCl (chlorine) -> CC(=O)NC1(Cl)CCCC1 + Cl (hydrogen chloride)", "type": "chlorination of a saturated carbon", "delta_h_kcal_per_mol": -32.2, "gibbs_energy_of_reaction_kcal_per_mol": -30.7}
{"reaction": "CSCC(CCC=O)S(C)(=O)=O + ClCl (chlorine) -> CS(=O)(=O)C(CCC=O)CSCCl + Cl (hydrogen chloride)", "type": "chlorination of a saturated carbon", "delta_h_kcal_per_mol": -25.4, "gibbs_energy_of_reaction_kcal_per_mol": -25.0}
{"reaction": "CSCC(CCC=O)S(C)(=O)=O + O (water) -> CSCC(CCC(O)O)S(C)(=O)=O", "type": "hydration of the carbonyl group", "delta_h_kcal_per_mol": -7.4, "gibbs_energy_of_reaction_kcal_per_mol": 4.4}
{"reaction": "CSCC(CCC=O)S(C)(=O)=O + C (methane) -> CC(CCC=O)S(C)(=O)=O + CSC (dimethyl sulfide)", "type": "exchange of groups with methane", "delta_h_kcal_per_mol": 2.8, "gibbs_energy_of_reaction_kcal_per_mol": 0.5}
{"reaction": "CSCC(CCC=O)S(C)(=O)=O + C (methane) -> C=O (formaldehyde) + CCCC(CSC)S(C)(=O)=O", "type": "exchange of groups with methane", "delta_h_kcal_per_mol": 12.5, "gibbs_energy_of_reaction_kcal_per_mol": 10.4}
{"reaction": "CS(=O)[SiH2]CC(F)F + ClCl (chlorine) -> O=S(CCl)[SiH2]CC(F)F + Cl (hydrogen chloride)", "type": "chlorination of a saturated carbon", "delta_h_kcal_per_mol": -25.0, "gibbs_energy_of_reaction_kcal_per_mol": -24.6}
{"reaction": "CS(=O)[SiH2]CC(F)F + C (methane) -> CC[SiH2]S(C)=O + FCF", "type": "exchange of groups with methane", "delta_h_kcal_per_mol": 9.9, "gibbs_energy_of_reaction_kcal_per_mol": 7.4}
{"reaction": "CS(=O)[SiH2]CC(F)F + ClCl (chlorine) -> CS(=O)[SiH2]CC(F)(F)Cl + Cl (hydrogen chloride)", "type": "chlorination of a saturated carbon", "delta_h_kcal_per_mol": -29.2, "gibbs_energy_of_reaction_kcal_per_mol": -28.5}
{"reaction": "CS(=O)[SiH2]CC(F)F + C (methane) -> CC(F)F + C[SiH2]S(C)=O", "type": "exchange of groups with methane", "delta_h_kcal_per_mol": -0.2, "gibbs_energy_of_reaction_kcal_per_mol": -3.1}
{"reaction": "C#CCC(C)(C)CC + ClCl (chlorine) -> C#CCC(C)(C)C(C)Cl + Cl (hydrogen chloride)", "type": "chlorination of a saturated carbon", "delta_h_kcal_per_mol": -31.1, "gibbs_energy_of_reaction_kcal_per_mol": -30.2}
{"reaction": "C#CCC(C)(C)CC + C (methane) -> C#CCC (ethylacetylene) + CCC(C)C", "type": "exchange of groups with methane", "delta_h_kcal_per_mol": 5.7, "gibbs_energy_of_reaction_kcal_per_mol": 3.0}
{"reaction": "C#CCC(C)(C)CC + [H][H] (hydrogen) -> C=CCC(C)(C)CC", "type": "hydrogenation of the C#C bond to C=C", "delta_h_kcal_per_mol": -38.7, "gibbs_energy_of_reaction_kcal_per_mol": -29.9}
{"reaction": "C#CCC(C)(C)CC + C (methane) -> C#CCC(C)CC + CC (ethane)", "type": "exchange of groups with methane", "delta_h_kcal_per_mol": 5.0, "gibbs_energy_of_reaction_kcal_per_mol": 3.7}
{"reaction": "NC(Br)C1CCCC1 + Cl (hydrogen chloride) -> NC(Cl)C1CCCC1 + Br (hydrogen bromide)", "type": "exchange of bromine for chlorine", "delta_h_kcal_per_mol": 2.4, "gibbs_energy_of_reaction_kcal_per_mol": 1.7}
{"reaction": "NC(Br)C1CCCC1 + C (methane) -> CC1CCCC1 (methylcyclopentane) + NCBr", "type": "exchange of groups with methane", "delta_h_kcal_per_mol": 7.1, "gibbs_energy_of_reaction_kcal_per_mol": 4.0}
{"reaction": "NC(Br)C1CCCC1 -> NC=C1CCCC1 + Br (hydrogen bromide)", "type": "loss of hydrogen bromide", "delta_h_kcal_per_mol": 16.8, "gibbs_energy_of_reaction_kcal_per_mol": 5.6}
{"reaction": "NC(Br)C1CCCC1 + ClCl (chlorine) -> NC(Cl)(Br)C1CCCC1 + Cl (hydrogen chloride)", "type": "chlorination of a saturated carbon", "delta_h_kcal_per_mol": -27.5, "gibbs_energy_of_reaction_kcal_per_mol": -26.6}